Calculated positions (Å), displacements from the relaxed shape (Å), forces (eV/Å, ±0.009) and work on the way back, half of force times distance (eV), distorted molecules. Atoms in the order of the SMILES, hydrogens last

Clc1ccc(N2C[C@H]2Cl)cc1

18
positions, displacements, forces, work
Cl 2.294 -3.175 -1.813 -0.068 -0.060 0.105 0.844 -1.243 -1.361 0.063
C 1.512 -1.811 -1.295 -0.028 -0.007 -0.155 -1.048 -0.163 6.894 0.519
C 1.009 -0.780 -1.950 -0.017 -0.014 -0.044 -2.570 4.494 -1.650 -0.027
C 0.262 0.379 -1.249 -0.102 0.098 0.033 2.705 -5.572 -0.423 0.418
C 0.103 0.247 0.120 -0.112 -0.043 0.016 0.046 3.369 -1.625 0.088
N -0.543 1.359 0.701 -0.141 -0.037 -0.029 14.843 -4.342 3.310 1.014
C -1.411 1.146 1.748 0.039 -0.029 0.021 -1.472 1.831 2.368 0.030
C -1.621 1.736 0.388 0.136 0.038 0.009 -12.143 4.523 -1.689 0.747
Cl -2.040 3.457 0.097 0.132 0.079 -0.021 0.148 -0.014 -0.031 -0.010
C 0.656 -0.682 0.944 -0.082 0.072 0.082 2.868 -5.039 -10.013 0.710
C 1.311 -1.828 0.245 -0.092 -0.024 0.004 -2.287 5.984 -3.367 -0.027
H 1.048 -0.714 -3.059 -0.096 0.067 -0.079 0.162 -0.085 0.932 0.047
H -0.118 1.159 -1.831 -0.088 0.057 0.035 -0.505 1.027 -0.578 -0.041
H -1.358 1.847 2.595 0.074 -0.010 0.031 0.099 -0.473 -0.481 0.001
H -1.731 0.154 1.971 0.010 0.000 0.035 -0.388 -0.516 -0.206 0.006
H -2.148 1.119 -0.224 0.105 0.067 0.108 -2.132 -1.041 -2.134 0.262
H 0.615 -0.709 1.875 -0.018 0.032 -0.063 -0.600 0.072 8.047 0.247
H 1.709 -2.605 0.728 -0.103 0.012 -0.095 1.428 -2.812 2.006 0.186

Sum of the work: 4.234 eV. Energy above the relaxed shape: 3.910 eV

C#CCN(C=O)Cc1ccc(Cl)cc1

24
positions, displacements, forces, work
C -0.354 -1.688 3.631 -0.025 -0.013 -0.010 0.403 -0.379 0.519 0.005
C -0.787 -1.014 2.759 0.033 -0.002 -0.003 -1.840 1.646 -2.263 0.029
C -1.409 -0.175 1.662 -0.018 0.035 -0.015 3.140 -1.572 0.273 0.058
N -1.424 -0.886 0.389 -0.022 0.031 -0.026 -1.481 0.205 0.078 -0.018
C -2.655 -1.094 -0.254 -0.102 -0.002 0.027 3.938 1.071 1.036 0.188
O -2.639 -1.473 -1.374 -0.013 0.087 0.026 -1.163 -1.243 -2.465 0.079
C -0.182 -1.318 -0.256 -0.057 -0.028 -0.079 2.795 3.583 5.274 0.338
C 0.702 -0.016 -0.715 0.082 0.080 -0.002 -8.260 -5.999 -3.112 0.576
C 0.177 0.557 -1.885 0.018 0.005 -0.024 -0.679 -0.444 0.026 0.008
C 0.828 1.646 -2.311 0.006 -0.018 0.050 -0.450 2.448 -4.008 0.124
C 2.018 2.032 -1.709 0.064 -0.098 -0.006 0.044 2.858 -0.993 0.136
Cl 2.793 3.507 -2.263 0.006 -0.010 0.060 -0.076 -0.213 -0.245 0.007
C 2.466 1.510 -0.575 0.037 0.003 -0.015 1.910 -1.051 2.787 -0.013
C 1.735 0.378 -0.122 -0.017 -0.015 -0.052 7.210 1.899 5.578 0.221
H 0.092 -2.239 4.376 -0.001 0.021 -0.044 0.573 -0.834 1.085 0.033
H -2.372 0.132 1.915 0.043 0.067 -0.009 -1.576 0.391 0.418 0.023
H -0.747 0.696 1.634 0.070 -0.021 0.055 -0.282 0.188 -0.447 0.024
H -3.488 -0.766 0.299 -0.050 -0.002 0.015 -1.370 0.238 0.903 -0.041
H 0.415 -1.826 0.606 -0.054 -0.030 0.021 -0.778 0.604 -1.583 0.005
H -0.381 -1.981 -0.983 -0.031 0.012 -0.008 -0.680 -1.981 -2.696 -0.009
H -0.692 0.159 -2.438 0.030 -0.016 -0.073 0.492 0.208 0.727 0.021
H 0.465 2.258 -3.261 -0.010 0.094 -0.008 0.874 -1.428 2.137 0.080
H 3.371 1.911 0.033 0.061 0.026 0.097 -1.760 -0.763 -1.437 0.133
H 2.157 -0.111 0.833 0.039 -0.008 0.012 -0.986 0.571 -1.592 0.031

Sum of the work: 2.034 eV. Energy above the relaxed shape: 2.007 eV

O=C(/C=C\CCO)C[C@H]1CO1

23
positions, displacements, forces, work
O 1.529 -0.273 0.462 0.008 0.015 0.023 -0.870 -0.581 -1.101 0.020
C 0.479 -0.561 -0.138 0.014 -0.009 -0.021 0.789 0.830 1.951 0.019
C -0.800 0.099 0.239 0.021 0.005 0.024 -1.181 -0.872 -3.098 0.052
C -1.117 0.641 1.394 0.005 0.016 -0.016 -0.693 0.970 1.914 0.009
C -0.207 0.699 2.606 0.040 0.013 -0.014 -1.884 -1.263 1.086 0.053
C 0.491 1.994 2.761 0.016 -0.035 0.017 -1.115 1.843 -0.550 0.046
O 1.268 2.297 1.656 -0.033 -0.012 0.020 0.652 1.025 -0.568 0.023
C 0.444 -1.573 -1.243 0.007 -0.011 0.002 -0.207 -0.239 -0.071 -0.001
C 0.249 -0.875 -2.550 0.012 0.000 0.021 -0.424 0.269 -1.666 0.020
C -0.444 -1.562 -3.705 -0.004 -0.013 -0.030 0.360 0.756 1.901 0.034
O -1.088 -0.514 -2.898 0.025 0.028 0.013 0.255 -0.853 -0.464 0.012
H -1.583 0.054 -0.586 -0.015 -0.022 -0.018 1.024 0.109 1.143 0.019
H -2.147 1.096 1.548 -0.036 0.039 0.032 1.425 -0.645 -0.388 0.044
H -0.879 0.535 3.511 -0.018 -0.017 -0.001 0.831 0.196 -0.893 0.009
H 0.529 -0.107 2.615 0.033 0.003 0.017 -0.133 0.014 -0.196 0.004
H 1.065 2.017 3.657 0.009 -0.004 -0.014 0.519 -0.104 0.906 0.004
H -0.232 2.852 2.800 0.018 0.011 -0.015 0.314 -0.785 0.319 0.004
H 1.600 1.503 1.259 -0.008 0.036 -0.019 0.244 -0.790 -0.219 0.013
H -0.356 -2.312 -1.085 0.024 -0.042 0.011 0.117 0.334 -0.041 0.006
H 1.388 -2.092 -1.284 -0.001 -0.002 -0.041 0.385 -0.142 0.182 0.004
H 0.975 -0.070 -2.784 0.024 0.025 0.026 -0.383 -0.656 0.154 0.011
H -0.208 -1.258 -4.712 0.005 0.011 -0.018 -0.054 -0.079 -0.048 0.000
H -0.796 -2.587 -3.513 0.014 -0.031 0.012 0.025 0.660 -0.255 0.012

Sum of the work: 0.417 eV. Energy above the relaxed shape: 0.421 eV

N#C/C=C/C=N\c1ccc(N)cc1

22
positions, displacements, forces, work
N 3.219 -3.469 -2.112 0.000 0.000 0.000 -0.022 0.007 -0.003 0.000
C 3.229 -2.642 -1.299 0.000 0.000 0.000 0.171 -0.100 -0.028 0.000
C 3.266 -1.630 -0.293 0.000 0.000 0.000 -2.144 0.681 -0.196 0.000
C 2.120 -0.892 -0.028 -0.076 -0.011 -0.041 6.413 0.342 2.900 0.305
C 2.284 0.140 1.056 0.000 0.000 0.000 -1.027 -0.512 -0.904 0.000
N 1.347 0.913 1.449 0.000 0.000 0.000 0.098 0.119 0.154 0.000
C 0.073 0.809 0.831 0.000 0.000 0.000 -0.008 0.022 0.034 0.000
C -0.234 1.581 -0.286 0.000 0.000 0.000 0.026 0.005 0.002 0.000
C -1.498 1.518 -0.858 0.000 0.000 0.000 0.013 0.002 0.003 0.000
C -2.484 0.691 -0.319 0.000 0.000 0.000 -0.048 0.002 -0.035 0.000
N -3.740 0.583 -0.931 0.000 0.000 0.000 0.061 0.016 -0.013 0.000
C -2.172 -0.074 0.804 0.000 0.000 0.000 0.007 -0.001 0.018 0.000
C -0.910 -0.010 1.379 0.000 0.000 0.000 0.036 0.006 -0.005 0.000
H 4.210 -1.492 0.219 0.000 0.000 0.000 -0.191 0.147 0.070 0.000
H 1.255 -1.022 -0.500 0.000 0.000 0.000 -3.333 -0.540 -1.858 0.000
H 3.249 0.243 1.547 0.000 0.000 0.000 0.005 -0.167 -0.167 0.000
H 0.519 2.236 -0.703 0.000 0.000 0.000 -0.015 -0.011 0.004 0.000
H -1.720 2.117 -1.731 0.000 0.000 0.000 -0.004 -0.005 0.001 0.000
H -4.008 1.400 -1.455 0.000 0.000 0.000 -0.003 -0.002 -0.001 0.000
H -4.475 0.306 -0.303 0.000 0.000 0.000 -0.031 -0.013 0.024 0.000
H -2.923 -0.725 1.235 0.000 0.000 0.000 -0.005 0.000 -0.005 0.000
H -0.683 -0.597 2.258 0.000 0.000 0.000 -0.001 -0.003 0.006 0.000

Sum of the work: 0.305 eV. Energy above the relaxed shape: 0.293 eV